# Computed reaction enthalpies from bond strengths (gas phase, 298.15 K, bond dissociation enthalpies in kJ/mol, machine-learned potential, ±2 kJ/mol)

CN(C)COC=O + chloromethane, CCl → CCN(C)C + O=COCl; broken C-O in CN(C)COC=O 366.9, C-Cl in chloromethane, CCl 349.7; formed C-C in CCN(C)C 339.8, O-Cl in O=COCl 207.0; ΔH 716.6 - 546.8 = 169.8 kJ/mol

COC(=O)COC=O + hydrogen peroxide, OO → COC(=O)COC(=O)O + water, O; broken C-H in COC(=O)COC=O 419.6, O-O in hydrogen peroxide, OO 209.5; formed C-O in COC(=O)COC(=O)O 472.3, H-O in water, O 496.4; ΔH 629.1 - 968.7 = -339.6 kJ/mol

COCOC=O + ammonia, N → COCN + formic acid, O=CO; broken C-O in COCOC=O 382.9, N-H in ammonia, N 448.6; formed C-N in COCN 367.7, O-H in formic acid, O=CO 468.6; ΔH 831.5 - 836.3 = -4.8 kJ/mol